## Conformers, calculated (gas phase, atoms numbered as in the SMILES, hydrogens last, ±0.1 kcal/mol)

### C#C[C@]1(CF)C[C@H]2SCN[C@H]2[C@@H](P(C)C)C1

conformer: shape | relative energy (kcal/mol)
1: C2-C3-C4-F5 180°; C11-C12-P13-C14 -155°; C2 on C3 axial; C4 on C3 equatorial; S8 on C7 equatorial; N10 on C11 axial; P13 on C12 equatorial | 0.00
2: C2-C3-C4-F5 -63°; C11-C12-P13-C14 -154°; C2 on C3 axial; C4 on C3 equatorial; S8 on C7 equatorial; N10 on C11 axial; P13 on C12 equatorial | 1.10
3: C2-C3-C4-F5 -63°; C11-C12-P13-C14 92°; C2 on C3 axial; C4 on C3 equatorial; S8 on C7 equatorial; N10 on C11 axial; P13 on C12 equatorial | 1.85
4: C2-C3-C4-F5 -62°; C11-C12-P13-C14 -67°; C2 on C3 axial; C4 on C3 equatorial; S8 on C7 equatorial; N10 on C11 axial; P13 on C12 equatorial | 2.71
5: C2-C3-C4-F5 63°; C11-C12-P13-C14 100°; C2 on C3 axial; C4 on C3 equatorial; S8 on C7 equatorial; N10 on C11 axial; P13 on C12 equatorial | 3.10

### C#C[C@]1(CF)C[C@H]2SCN[C@@H]2[C@@H](P(C)C)C1

1: C2-C3-C4-F5 180°; C11-C12-P13-C14 -83°; C2 on C3 axial; C4 on C3 equatorial; S8 on C7 equatorial; N10 on C11 equatorial; P13 on C12 equatorial | 0.00
2: C2-C3-C4-F5 -180°; C11-C12-P13-C14 31°; C2 on C3 axial; C4 on C3 equatorial; S8 on C7 equatorial; N10 on C11 equatorial; P13 on C12 equatorial | 0.59
3: C2-C3-C4-F5 180°; C11-C12-P13-C14 158°; C2 on C3 axial; C4 on C3 equatorial; S8 on C7 equatorial; N10 on C11 equatorial; P13 on C12 equatorial | 0.95
4: C2-C3-C4-F5 -63°; C11-C12-P13-C14 -82°; C2 on C3 axial; C4 on C3 equatorial; S8 on C7 equatorial; N10 on C11 equatorial; P13 on C12 equatorial | 1.01
5: C2-C3-C4-F5 63°; C11-C12-P13-C14 158°; C2 on C3 axial; C4 on C3 equatorial; S8 on C7 equatorial; N10 on C11 equatorial; P13 on C12 equatorial | 1.94

### C#C[C@]1(CN)C[C@H]2[C@]3(B(O)O)[C@H](C(=O)OC)COC[C@]23S1

1: C2-C3-C4-N5 57°; C3-C4-N5-H25 -54°; C7-C8-B9-O10 -99°; C8-B9-O10-H30 8°; C8-B9-O11-H31 -3°; hydrogen bond O10-H···O14 1.85 Å | 0.00
2: C2-C3-C4-N5 60°; C3-C4-N5-H25 76°; C7-C8-B9-O10 -99°; C8-B9-O10-H30 8°; C8-B9-O11-H31 -4°; hydrogen bond O10-H···O14 1.86 Å | 2.09
3: C2-C3-C4-N5 58°; C3-C4-N5-H25 -55°; C7-C8-B9-O10 61°; C8-B9-O10-H30 6°; C8-B9-O11-H31 2° | 2.80
4: C2-C3-C4-N5 -60°; C3-C4-N5-H25 -61°; C7-C8-B9-O10 148°; C8-B9-O10-H30 -7°; C8-B9-O11-H31 -179° | 3.91
5: C2-C3-C4-N5 178°; C3-C4-N5-H25 -55°; C7-C8-B9-O10 155°; C8-B9-O10-H30 179°; C8-B9-O11-H31 -178° | 7.02

### C#C[C@]1(CN)CC[C@@H]2OSC[C@H]21

1: C2-C3-C4-N5 54°; C3-C4-N5-H16 -63° | 0.00
2: C2-C3-C4-N5 -64°; C3-C4-N5-H16 65° | 0.17
3: C2-C3-C4-N5 48°; C3-C4-N5-H16 -60° | 0.62
4: C2-C3-C4-N5 -177°; C3-C4-N5-H16 -84° | 1.35
5: C2-C3-C4-N5 -180°; C3-C4-N5-H16 61° | 2.37

### C#CC1(CNc2cccc(SC)c2)CCCCC1

1: C2-C3-C4-N5 -57°; C3-C4-N5-C6 175°; C4-N5-C6-C7 19°; C9-C10-S11-C12 -179°; C2 on C3 axial; C4 on C3 equatorial | 0.00
2: C2-C3-C4-N5 -57°; C3-C4-N5-C6 -84°; C4-N5-C6-C7 155°; C9-C10-S11-C12 -129°; C2 on C3 axial; C4 on C3 equatorial | 1.21
3: C2-C3-C4-N5 -180°; C3-C4-N5-C6 -111°; C4-N5-C6-C7 -159°; C9-C10-S11-C12 -128°; C2 on C3 axial; C4 on C3 equatorial | 1.92
4: C2-C3-C4-N5 -178°; C3-C4-N5-C6 -180°; C4-N5-C6-C7 -16°; C9-C10-S11-C12 -178°; C2 on C3 axial; C4 on C3 equatorial | 2.21
5: C2-C3-C4-N5 -180°; C3-C4-N5-C6 -113°; C4-N5-C6-C7 25°; C9-C10-S11-C12 -81°; C2 on C3 axial; C4 on C3 equatorial | 2.38

### C#C[C@]1(CO)C[C@](SC)(S[C@@H]2C[C@H](C)[C@@H](C(F)F)C[C@H]2Br)S1

1: C2-C3-C4-O5 65°; C3-C4-O5-H26 69°; C6-C7-S8-C9 161°; C6-C7-S10-C11 -75°; C7-S10-C11-C12 53°; S10 on C11 equatorial; C14 on C13 equatorial; C16 on C15 equatorial; Br21 on C20 equatorial | 0.00
2: C2-C3-C4-O5 -63°; C3-C4-O5-H26 -178°; C6-C7-S8-C9 160°; C6-C7-S10-C11 -62°; C7-S10-C11-C12 -104°; S10 on C11 equatorial; C14 on C13 equatorial; C16 on C15 equatorial; Br21 on C20 equatorial | 0.09
3: C2-C3-C4-O5 -61°; C3-C4-O5-H26 61°; C6-C7-S8-C9 58°; C6-C7-S10-C11 -159°; C7-S10-C11-C12 -100°; S10 on C11 equatorial; C14 on C13 equatorial; C16 on C15 equatorial; Br21 on C20 equatorial | 0.82
4: C2-C3-C4-O5 -58°; C3-C4-O5-H26 -66°; C6-C7-S8-C9 54°; C6-C7-S10-C11 -58°; C7-S10-C11-C12 -105°; S10 on C11 equatorial; C14 on C13 equatorial; C16 on C15 equatorial; Br21 on C20 equatorial | 2.00
5: C2-C3-C4-O5 65°; C3-C4-O5-H26 68°; C6-C7-S8-C9 160°; C6-C7-S10-C11 -62°; C7-S10-C11-C12 -101° | 4.21